Proton affinities (computed, gas phase, 298.15 K, ±2 kJ/mol)

C=C(C=Cc1ccc(OC)cc1)c1cccs1:

ion formed: atom | proton affinity (kJ/mol)
C=C(C=Cc1ccc([OH+]C)cc1)c1cccs1: O | 793

C=C(C=Cc1ccco1)SC:

C=C(C=Cc1ccco1)[SH+]C: S | 845